**Heats of reaction (computed, isolated molecules, 298.15 K, ±0.7 kcal/mol)**

{"reaction": "c1ccc2onnc2c1 + O[N+](=O)[O-] (nitric acid) ⇌ O=[N+]([O-])c1cccc2onnc12 + O (water)", "type": "nitration of the aromatic ring with nitric acid", "delta_h_kcal_per_mol": -22.9, "gibbs_energy_of_reaction_kcal_per_mol": -21.7, "log10_k": 15.9}